Geometry and vibrations of CC/C(C)=C/C=O, C6H10O (computed, gas phase, Å, at the energy minimum)

Vibrational wavenumbers, cm⁻¹: 79, 104, 145, 176, 198, 290, 304, 404, 456, 518, 523, 762, 829, 888, 974, 1007, 1020, 1036, 1101, 1125, 1160, 1217, 1304, 1316, 1396, 1416, 1429, 1442, 1474, 1492, 1495, 1510, 1517, 1692, 1734, 2969, 3016, 3041, 3045, 3046, 3096, 3123, 3125, 3164, 3192
Zero-point energy: 3.989 eV
Entropy at 298.15 K (vibrations below 60 cm^-1 counted as 60): 374.7 J/(mol K)
Rotational constants (GHz): 4.044, 1.567, 1.153

17
CC/C(C)=C/C=O C6H10O
C 1.680 1.534 -1.081
H 2.446 -0.602 0.332
C 1.476 -0.996 0.614
H -2.303 0.069 -1.024
H -1.020 -0.810 1.618
H 1.436 -1.060 1.702
H -3.150 -0.462 0.425
C 0.317 -0.186 0.112
C -2.248 0.026 0.062
C -1.020 -0.738 0.526
H -1.071 -1.773 0.174
H -0.460 1.454 -0.965
O 1.716 2.539 -1.763
H 2.619 1.050 -0.775
H -2.245 1.047 0.441
H 1.400 -2.017 0.236
C 0.425 0.926 -0.636